Conformers (calculated, gas phase, atoms numbered as in the SMILES, hydrogens last, ±0.4 kJ/mol)

**C1N[C@H]2OC[C@H]3CC[C@@H]3[C@@H]2O1**

{"conformer": "1", "shape": "differs in other angles", "delta_e_kj_per_mol": 0.00}
{"conformer": "2", "shape": "differs in other angles", "delta_e_kj_per_mol": 4.95}

**C1C[C@@H]2SCN[C@H]2S1**

{"conformer": "1", "shape": "differs in other angles", "delta_e_kj_per_mol": 0.00}
{"conformer": "2", "shape": "differs in other angles", "delta_e_kj_per_mol": 16.20}

17
C1C[C@@H]2SCN[C@H]2S1 conformer 1, 0.00 kJ/mol
C 1.34 -1.73 -0.59
C -0.18 -1.66 -0.38
C -0.37 -0.39 0.43
S -1.98 0.36 0.74
C -1.20 2.07 0.56
N 0.23 1.93 0.33
C 0.35 0.68 -0.38
S 2.00 -0.00 -0.66
H 1.83 -2.24 0.24
H 1.60 -2.24 -1.52
H -0.54 -2.55 0.13
H -0.71 -1.56 -1.33
H 0.16 -0.51 1.38
H -1.67 2.53 -0.30
H -1.40 2.66 1.45
H 0.71 1.85 1.22
H -0.16 0.80 -1.33

17
C1C[C@@H]2SCN[C@H]2S1 conformer 2, 16.20 kJ/mol
C 1.46 -1.72 0.45
C 1.34 -0.31 1.06
C 0.56 0.46 0.02
S -0.13 2.10 0.36
C -1.57 1.73 -0.74
N -1.39 0.36 -1.25
C -0.68 -0.36 -0.22
S -0.03 -2.01 -0.61
H 1.51 -2.50 1.21
H 2.33 -1.80 -0.19
H 0.79 -0.34 2.00
H 2.33 0.11 1.25
H 1.12 0.50 -0.91
H -2.47 1.84 -0.13
H -1.60 2.44 -1.56
H -2.30 -0.05 -1.44
H -1.25 -0.43 0.71

**C1N[C@H]2SCC[C@H]2S1**

{"conformer": "1", "shape": "differs in other angles", "delta_e_kj_per_mol": 0.00}
{"conformer": "2", "shape": "differs in other angles", "delta_e_kj_per_mol": 13.34}

17
C1N[C@H]2SCC[C@H]2S1 conformer 1, 0.00 kJ/mol
C 0.10 -0.45 -2.04
N 0.92 -1.29 -1.18
C 0.80 -0.82 0.17
S 1.56 0.83 0.53
C -0.01 1.63 0.97
C -0.90 0.49 1.44
C -0.70 -0.66 0.47
S -1.48 -0.35 -1.16
H -0.06 -0.93 -3.00
H 0.51 0.55 -2.18
H 1.89 -1.30 -1.49
H 1.27 -1.54 0.84
H -0.44 2.12 0.09
H 0.18 2.36 1.74
H -1.95 0.79 1.49
H -0.59 0.17 2.44
H -1.11 -1.60 0.86

17
C1N[C@H]2SCC[C@H]2S1 conformer 2, 13.34 kJ/mol
C 0.46 0.17 -2.26
N -0.72 0.18 -1.41
C -0.37 0.91 -0.20
S -1.64 0.83 1.09
C -0.76 -0.46 2.05
C 0.32 -1.01 1.13
C 0.86 0.17 0.34
S 1.83 -0.28 -1.13
H 0.37 -0.58 -3.04
H 0.68 1.15 -2.70
H -1.52 0.59 -1.87
H -0.14 1.96 -0.39
H -1.48 -1.22 2.35
H -0.34 -0.00 2.94
H 1.11 -1.51 1.69
H -0.11 -1.73 0.43
H 1.45 0.83 0.97

**C1N[C@H]2c3nn[nH]c3CC[C@@H]2S1**

{"conformer": "1", "shape": "differs in other angles", "delta_e_kj_per_mol": 0.00}
{"conformer": "2", "shape": "differs in other angles", "delta_e_kj_per_mol": 8.01}